# Reaction energies (calculated, isolated molecules, 298.15 K, machine-learned potential, ±3 kJ/mol)

| reaction | ΔH (kJ/mol) | Gibbs energy of reaction (kJ/mol) |
| --- | --- | --- |
| CNC(=O)C1CC(N(C)C)OC1=O + O (water) ⇌ CN(C)C1CC(C(=O)O)C(=O)O1 + CN (methylamine) | 39.9 | 39.6 |
| CC1CC(N(C)C)OC1=O + O=CO (formic acid) ⇌ CN(C)C1CC(C(=O)O)C(=O)O1 + C (methane) | -32.8 | -22.4 |
| CN(C)C1CCC(=O)O1 + O=C=O (carbon dioxide) ⇌ CN(C)C1CC(C(=O)O)C(=O)O1 | 28.2 | 75.1 |
| CN(C)C1OC(=O)C(C(=O)O)C1Cl + Cl (hydrogen chloride) ⇌ CN(C)C1CC(C(=O)O)C(=O)O1 + ClCl (chlorine) | 107.5 | 109.2 |
| Nc1cnc(Cl)c(Cl)n1 + Cl (hydrogen chloride) ⇌ Nc1cnc(Cl)cn1 + ClCl (chlorine) | 118.8 | 116.5 |
| Nc1ncc(Cl)nc1Cl + Cl (hydrogen chloride) ⇌ Nc1cnc(Cl)cn1 + ClCl (chlorine) | 130.2 | 127.7 |
| Nc1cnc(Cl)c([N+](=O)[O-])n1 + O (water) ⇌ Nc1cnc(Cl)cn1 + O[N+](=O)[O-] (nitric acid) | 93.4 | 89.2 |
| Nc1ncc(Cl)nc1[N+](=O)[O-] + O (water) ⇌ Nc1cnc(Cl)cn1 + O[N+](=O)[O-] (nitric acid) | 119.7 | 114.5 |
| CCCNC(=O)NC + O=C=O (carbon dioxide) ⇌ CCCNC(=O)NCC(=O)O | 23.1 | 72.0 |
| CC (ethane) + CCNC(=O)NCC(=O)O ⇌ CCCNC(=O)NCC(=O)O + C (methane) | -10.7 | -4.5 |
| CCCN + O=C(O)CNC(=O)O ⇌ CCCNC(=O)NCC(=O)O + O (water) | -18.3 | -8.6 |
| CCCNC(=O)NCC(=O)NC + O (water) ⇌ CCCNC(=O)NCC(=O)O + CN (methylamine) | 31.5 | 29.6 |
| CSc1cc2ccc(CO)cc2o1 ⇌ CSc1cc2ccc(C=O)cc2o1 + [H][H] (hydrogen) | 54.9 | 22.0 |
| CSc1cc2ccc(C(=O)O)cc2o1 + O (water) ⇌ CSc1cc2ccc(C=O)cc2o1 + OO (hydrogen peroxide) | 363.8 | 358.1 |
| O=Cc1ccc2cc(SCCl)oc2c1 + Cl (hydrogen chloride) ⇌ CSc1cc2ccc(C=O)cc2o1 + ClCl (chlorine) | 109.4 | 106.5 |
| CSc1cc2ccc(C(O)C#N)cc2o1 ⇌ CSc1cc2ccc(C=O)cc2o1 + C#N (hydrogen cyanide) | 35.4 | -8.4 |
| NC(C=O)c1csc([N+](=O)[O-])n1 + O (water) ⇌ NC(C=O)c1cscn1 + O[N+](=O)[O-] (nitric acid) | 98.2 | 92.4 |
| CN=CC(N)c1cscn1 + O (water) ⇌ NC(C=O)c1cscn1 + CN (methylamine) | 22.1 | 16.0 |
| NC(C=NO)c1cscn1 + O (water) ⇌ NC(C=O)c1cscn1 + NO (hydroxylamine) | 48.5 | 42.6 |
| NC(C(=O)O)c1cscn1 + O (water) ⇌ NC(C=O)c1cscn1 + OO (hydrogen peroxide) | 368.8 | 360.3 |
| CN(CCO)Cc1ccc([N+](=O)[O-])cc1 ⇌ C=CN(C)Cc1ccc([N+](=O)[O-])cc1 + O (water) | 19.9 | -27.8 |
| C=CN(C)Cc1ccc([N+](=O)[O-])cc1[N+](=O)[O-] + O (water) ⇌ C=CN(C)Cc1ccc([N+](=O)[O-])cc1 + O[N+](=O)[O-] (nitric acid) | 105.8 | 96.9 |
| CN(CCCl)Cc1ccc([N+](=O)[O-])cc1 ⇌ C=CN(C)Cc1ccc([N+](=O)[O-])cc1 + Cl (hydrogen chloride) | 37.2 | -8.9 |
| CN(Cc1ccc([N+](=O)[O-])cc1)C(Br)CBr ⇌ C=CN(C)Cc1ccc([N+](=O)[O-])cc1 + BrBr (bromine) | 126.1 | 76.9 |
| C=CC(C#N)SC1C=CCCC1 ⇌ C=CC=CSC(C#N)C=C + C=C (ethylene) | 166.9 | 106.0 |
| C=CC=CSC(Cl)(C#N)C=C + Cl (hydrogen chloride) ⇌ C=CC=CSC(C#N)C=C + ClCl (chlorine) | 96.6 | 92.4 |
| C=CC(C#N)SC=CCC ⇌ C=CC=CSC(C#N)C=C + [H][H] (hydrogen) | 110.6 | 74.3 |
| C=CC=CSC(C#N)C(Br)CBr ⇌ C=CC=CSC(C#N)C=C + BrBr (bromine) | 109.4 | 60.5 |
| O=C(CC(Br)CBr)SCCO ⇌ C=CCC(=O)SCCO + BrBr (bromine) | 116.9 | 66.8 |
| C=CCC(=O)SCC=O + [H][H] (hydrogen) ⇌ C=CCC(=O)SCCO | -80.6 | -42.2 |
| CC(O)CC(=O)SCCO ⇌ C=CCC(=O)SCCO + O (water) | 61.9 | 12.8 |
| C=CCC(=O)SC + CCO (ethanol) ⇌ C=CCC(=O)SCCO + C (methane) | -18.0 | -6.3 |
| N#Cc1cccc(C(=O)O)c1 + NCCO (ethanolamine) ⇌ N#Cc1cccc(C(=O)NCCO)c1 + O (water) | -21.4 | -14.5 |
| N#Cc1cccc(C(=O)NC(Cl)CO)c1 + Cl (hydrogen chloride) ⇌ N#Cc1cccc(C(=O)NCCO)c1 + ClCl (chlorine) | 134.8 | 132.1 |
| CCNC(=O)c1cccc(C#N)c1 + CO (methanol) ⇌ N#Cc1cccc(C(=O)NCCO)c1 + C (methane) | -27.7 | -16.5 |
| N#Cc1cccc(C(=O)NCC=O)c1 + [H][H] (hydrogen) ⇌ N#Cc1cccc(C(=O)NCCO)c1 | -74.2 | -35.9 |
| CCN=CC(Cl)C(C)C + Cl (hydrogen chloride) ⇌ CCN=CCC(C)C + ClCl (chlorine) | 124.1 | 121.1 |
| CC(C)C (isobutane) + CC=NCC ⇌ CCN=CCC(C)C + C (methane) | -9.8 | -4.1 |
| CC(C)CC=NCCCl + Cl (hydrogen chloride) ⇌ CCN=CCC(C)C + ClCl (chlorine) | 120.5 | 115.8 |
| CCNCCC(C)C ⇌ CCN=CCC(C)C + [H][H] (hydrogen) | 79.4 | 42.2 |
| CCCCO (1-butanol) + NCB(O)O ⇌ NC(CCCO)B(O)O + C (methane) | -15.0 | -6.2 |
| NC(CCC(O)Cl)B(O)O + Cl (hydrogen chloride) ⇌ NC(CCCO)B(O)O + ClCl (chlorine) | 147.9 | 141.4 |
| C=CCC(N)B(O)O + O (water) ⇌ NC(CCCO)B(O)O | -26.6 | 17.6 |
| NC(CCC=O)B(O)O + [H][H] (hydrogen) ⇌ NC(CCCO)B(O)O | -67.6 | -32.6 |
| NC(Cl)c1ccc(Br)nn1 + Cl (hydrogen chloride) ⇌ NCc1ccc(Br)nn1 + ClCl (chlorine) | 139.1 | 135.6 |
| CN (methylamine) + Cc1ccc(Br)nn1 ⇌ NCc1ccc(Br)nn1 + C (methane) | -18.6 | -8.7 |
| NCc1nnc(Br)cc1Cl + Cl (hydrogen chloride) ⇌ NCc1ccc(Br)nn1 + ClCl (chlorine) | 115.9 | 114.2 |
| NCc1cc(Cl)c(Br)nn1 + Cl (hydrogen chloride) ⇌ NCc1ccc(Br)nn1 + ClCl (chlorine) | 112.1 | 109.5 |